Distorted molecules, calculated positions (Å) and forces (eV/Å, ±0.009). Atoms in the order of the SMILES, hydrogens last

O=C(CO)[C@@H](O)C(F)(F)F

Energy above the relaxed shape: 1.817 eV

atom x y z Fx Fy Fz
O1 1.132 1.539 0.267 -0.701 -2.041 -2.574
C2 0.232 0.682 0.093 -0.145 3.274 5.844
C3 -0.599 0.637 1.438 -4.614 -3.292 -4.103
O4 -0.336 1.542 2.391 1.683 0.583 -0.478
C5 -0.138 -0.104 -1.113 5.509 -0.214 -0.759
O6 0.875 0.285 -2.100 0.148 1.438 1.711
C7 0.092 -1.619 -0.932 -4.405 0.124 1.781
F8 -0.112 -2.249 -2.076 0.935 0.021 0.523
F9 -1.009 -1.992 -0.084 0.855 0.215 -1.136
F10 1.105 -2.028 -0.233 1.205 0.138 -0.871
H11 -0.637 -0.430 1.657 0.839 -0.228 1.115
H12 -1.771 0.597 1.089 2.242 0.937 0.573
H13 0.492 1.906 1.999 -0.323 0.444 0.854
H14 -1.139 0.087 -1.330 -1.515 0.221 -0.954
H15 1.504 0.928 -1.565 -1.711 -1.620 -1.526

CC(C)(C)C(=O)/C=C\[C@@H](O)[N+](=O)[O-]

Energy above the relaxed shape: 2.368 eV

atom x y z Fx Fy Fz
C1 0.963 2.056 -1.375 0.041 -0.032 -0.150
C2 0.830 1.218 -0.097 0.531 -0.778 0.025
C3 -0.312 1.757 0.770 -0.115 -0.077 0.046
C4 2.138 1.251 0.680 0.145 0.076 0.074
C5 0.512 -0.218 -0.483 3.903 -5.028 0.629
O6 1.564 -1.385 -0.281 -5.636 6.445 -1.113
C7 -0.832 -0.479 -1.080 1.260 -0.405 0.406
C8 -1.616 -1.542 -0.860 -0.119 -0.201 0.009
C9 -1.346 -2.700 0.072 0.211 -0.247 0.017
O10 -0.149 -3.332 -0.054 -0.651 -0.200 0.028
N11 -1.528 -2.112 1.494 0.100 0.086 0.069
O12 -2.677 -2.039 1.899 -0.069 0.009 0.004
O13 -0.536 -1.718 2.077 -0.088 -0.037 -0.031
H14 1.750 1.665 -2.020 -0.024 0.003 0.029
H15 1.225 3.078 -1.102 -0.010 -0.028 0.055
H16 0.035 2.094 -1.943 -0.024 -0.004 -0.009
H17 -0.447 1.145 1.662 0.007 -0.007 -0.006
H18 -0.072 2.773 1.085 0.046 -0.028 -0.040
H19 -1.257 1.787 0.229 0.002 0.003 0.001
H20 2.965 0.876 0.079 -0.056 -0.013 0.006
H21 2.073 0.640 1.578 -0.015 -0.002 -0.035
H22 2.358 2.279 0.972 -0.013 0.002 -0.006
H23 -1.217 0.297 -1.727 0.115 0.100 0.053
H24 -2.580 -1.567 -1.350 -0.002 0.041 0.014
H25 -2.146 -3.430 0.013 -0.035 0.038 -0.011
H26 0.546 -2.662 -0.192 0.499 0.283 -0.067

COc1ccc(CC(=O)N(C)C[S@@](C)=O)cc1

Energy above the relaxed shape: 2.021 eV

atom x y z Fx Fy Fz
C1 0.675 -3.730 3.214 2.431 2.177 -6.415
O2 0.693 -2.368 3.470 -0.362 1.478 0.879
C3 0.852 -1.470 2.469 1.064 -1.457 -2.428
C4 0.859 -0.124 2.777 -0.600 -1.104 1.162
C5 1.065 0.875 1.864 0.204 -1.682 -0.255
C6 1.358 0.511 0.571 -0.321 -1.534 -1.706
C7 1.607 1.555 -0.458 -0.076 0.431 -1.842
C8 0.692 1.325 -1.734 -1.367 1.837 1.887
O9 1.049 0.746 -2.727 0.498 -0.607 -0.352
N10 -0.624 1.873 -1.646 2.389 -2.169 -3.536
C11 -1.085 2.704 -0.631 1.117 -0.646 2.626
C12 -1.406 1.723 -2.900 0.965 -3.249 4.092
S13 -2.740 0.441 -2.660 -0.092 0.626 0.223
C14 -1.727 -0.904 -2.103 1.731 -0.523 -2.761
O15 -3.514 0.894 -1.460 0.221 -0.101 -0.417
C16 1.334 -0.872 0.136 -0.325 0.863 4.915
C17 1.135 -1.899 1.122 -0.433 6.649 1.219
H18 1.657 -4.047 2.754 -0.751 0.199 0.465
H19 -0.073 -3.987 2.484 -0.602 -0.213 -0.083
H20 0.574 -4.166 4.060 -0.935 -2.970 5.472
H21 0.634 0.046 3.802 -0.077 0.608 0.682
H22 1.012 1.861 2.208 0.068 1.428 0.095
H23 2.645 1.463 -0.874 -0.840 0.371 0.487
H24 1.405 2.561 -0.028 0.432 -0.619 -0.450
H25 -0.649 3.681 -0.545 0.170 0.695 -0.440
H26 -0.839 2.175 0.300 -0.139 0.385 0.149
H27 -2.121 2.702 -0.635 -1.958 0.390 -0.175
H28 -0.802 1.455 -3.692 1.192 -0.381 -1.653
H29 -1.915 2.566 -2.966 -2.452 3.817 -1.031
H30 -1.235 -0.682 -1.180 0.297 0.196 0.485
H31 -0.962 -1.169 -2.972 -1.374 0.699 1.850
H32 -2.384 -1.741 -2.033 -0.504 -0.564 0.330
H33 1.546 -1.130 -0.832 0.420 -0.430 -2.248
H34 1.119 -2.840 0.853 0.007 -4.596 -1.227